Calculated positions (Å), relaxed molecules. Atoms in the order of the SMILES, hydrogens last

atom x y z
C1 2.390 1.370 1.024
C2 2.289 0.512 0.182
C3 2.164 -0.507 -0.855
C4 0.744 -0.684 -1.429
O5 0.846 -1.360 -2.652
C6 -0.157 -1.479 -0.489
O7 -0.506 -2.591 -0.835
C8 -0.632 -0.864 0.800
C9 -1.757 0.110 0.526
C10 -1.449 1.544 0.197
C11 -2.049 1.186 1.530
H12 2.488 2.122 1.766
H13 2.790 -0.230 -1.702
H14 2.530 -1.469 -0.491
H15 0.301 0.303 -1.586
H16 0.385 -2.201 -2.518
H17 0.185 -0.335 1.290
H18 -0.976 -1.674 1.442
H19 -2.616 -0.322 0.029
H20 -0.410 1.838 0.187
H21 -2.076 2.046 -0.524
H22 -1.407 1.240 2.397
H23 -3.081 1.444 1.710

SMILES: C#CC[C@@H](O)C(=O)CC1CC1

atom x y z
C1 -2.201 0.049 -2.837
C2 -0.765 -0.013 -2.393
O3 0.167 0.084 -3.185
N4 -0.552 -0.181 -1.066
C5 0.789 -0.498 -0.598
O6 1.704 0.489 -0.964
C7 0.776 -0.602 0.920
O8 -0.228 -1.562 1.215
C9 0.523 0.743 1.590
C10 1.003 0.817 3.021
Cl11 0.155 -0.347 4.104
H12 -2.497 -0.939 -3.188
H13 -2.285 0.743 -3.667
H14 -2.870 0.348 -2.033
H15 -1.313 -0.468 -0.473
H16 1.083 -1.466 -1.017
H17 1.639 0.540 -1.929
H18 1.762 -0.973 1.216
H19 -0.302 -1.625 2.172
H20 -0.539 0.986 1.533
H21 1.070 1.505 1.031
H22 0.824 1.798 3.451
H23 2.060 0.576 3.100

SMILES: CC(=O)N[C@@H](O)[C@H](O)CCCl

atom x y z
N1 3.044 -0.206 2.066
C2 2.088 -0.139 1.412
C3 0.957 -0.058 0.634
C4 -0.036 0.011 -0.049
C5 -1.225 0.104 -0.891
F6 -2.332 -0.347 -0.208
H7 -1.397 1.140 -1.180
H8 -1.099 -0.505 -1.785

SMILES: N#CC#CCF

atom x y z
C1 -1.321 -3.307 -1.432
C2 -1.202 -1.932 -0.802
C3 -2.201 -0.901 -1.322
C4 -1.642 0.412 -0.786
C5 -0.106 0.280 -0.947
C6 0.651 0.956 0.162
C7 0.595 0.458 1.468
C8 1.271 1.081 2.503
C9 2.025 2.229 2.245
C10 2.729 2.878 3.312
N11 3.296 3.401 4.177
C12 2.093 2.739 0.950
C13 1.410 2.101 -0.077
C14 0.147 -1.249 -1.053
H15 -0.557 -3.986 -1.050
H16 -1.198 -3.240 -2.515
H17 -2.295 -3.753 -1.230
H18 -1.353 -2.023 0.280
H19 -2.187 -0.905 -2.416
H20 -3.223 -1.094 -1.000
H21 -2.031 1.298 -1.286
H22 -1.886 0.503 0.275
H23 0.190 0.753 -1.884
H24 0.014 -0.432 1.677
H25 1.224 0.689 3.509
H26 2.680 3.625 0.754
H27 1.468 2.499 -1.082
H28 0.485 -1.493 -2.062
H29 0.922 -1.587 -0.366

SMILES: C[C@@H]1CC[C@@H](c2ccc(C#N)cc2)C1

atom x y z
C1 2.467 -2.990 -0.512
C2 2.013 -1.944 -0.119
C3 1.383 -0.725 0.379
C4 -0.142 -0.917 0.458
O5 -0.475 -2.028 1.264
C6 -0.782 0.264 1.114
C7 -1.125 1.434 0.552
C8 -0.914 1.693 -0.866
O9 -0.308 1.070 -1.676
N10 -1.606 3.001 -1.377
O11 -2.242 3.651 -0.558
O12 -1.450 3.263 -2.548
H13 2.897 -3.891 -0.871
H14 1.766 -0.495 1.375
H15 1.608 0.111 -0.282
H16 -0.523 -1.043 -0.559
H17 0.006 -2.788 0.923
H18 -0.978 0.126 2.170
H19 -1.598 2.208 1.132

SMILES: C#CC[C@@H](O)/C=C\C(=O)[N+](=O)[O-]

atom x y z
O1 0.526 1.885 3.040
C2 0.000 2.138 1.988
O3 -0.830 3.184 1.817
C4 0.148 1.328 0.721
C5 1.527 0.648 0.688
C6 1.752 -0.054 -0.619
C7 2.284 0.621 -1.714
C8 2.433 -0.048 -2.922
N9 2.090 -1.325 -3.111
C10 1.583 -1.968 -2.056
C11 1.396 -1.387 -0.808
C12 -0.978 0.318 0.637
C13 -1.237 -0.542 1.704
C14 -2.225 -1.514 1.611
C15 -2.946 -1.611 0.433
F16 -3.899 -2.550 0.335
C17 -2.719 -0.773 -0.643
C18 -1.727 0.195 -0.530
H19 -0.908 3.615 2.678
H20 0.057 2.012 -0.123
H21 2.299 1.403 0.841
H22 1.591 -0.052 1.520
H23 2.587 1.656 -1.628
H24 2.849 0.464 -3.779
H25 1.310 -3.003 -2.220
H26 0.974 -1.966 0.002
H27 -0.662 -0.453 2.618
H28 -2.440 -2.186 2.428
H29 -3.304 -0.885 -1.543
H30 -1.529 0.853 -1.365

SMILES: O=C(O)[C@@H](Cc1ccncc1)c1ccc(F)cc1